## Geometry, calculated (gas phase, Å, at the energy minimum)

23
C9H12ClN
H -0.177 0.935 1.865
C 0.340 0.152 1.307
C 1.754 0.658 1.034
H -0.624 -1.480 2.361
H 0.883 -0.930 3.101
C -1.790 -0.420 -2.388
H 0.826 -1.677 -0.673
C -2.203 0.567 -1.506
C -1.508 0.741 -0.313
N 1.714 1.942 0.342
H -1.821 1.516 0.374
H 0.923 -1.914 1.640
C -0.022 -1.042 -0.896
H 2.306 -0.120 0.489
H -3.051 1.188 -1.751
C -0.414 -0.058 0.014
C 0.381 -1.118 2.152
H 2.649 2.297 0.201
Cl -2.642 -0.647 -3.879
H 2.262 0.803 1.989
H -0.391 -1.992 -2.794
C -0.700 -1.229 -2.094
H 1.303 1.828 -0.576
SMILES: C[C@@H](CN)c1ccc(Cl)cc1